# Computed conformers (gas phase, atoms numbered as in the SMILES, hydrogens last, ±0.4 kJ/mol)

## C=C(/C=C\N)C(=O)OC

| conformer | shape | ΔE (kJ/mol) |
| --- | --- | --- |
| 1 | C1-C2-C3-C4 169°; C3-C4-N5-H14 26°; C1-C2-C6-O7 154°; C2-C6-O8-C9 176°; hydrogen bond N5-H···O7 1.90 Å | 0.00 |
| 2 | C1-C2-C3-C4 -29°; C3-C4-N5-H14 -155°; C1-C2-C6-O7 -173°; C2-C6-O8-C9 -179° | 1.76 |
| 3 | C1-C2-C3-C4 -32°; C3-C4-N5-H14 -21°; C1-C2-C6-O7 1°; C2-C6-O8-C9 179° | 2.54 |
| 4 | C1-C2-C3-C4 39°; C3-C4-N5-H14 -162°; C1-C2-C6-O7 -2°; C2-C6-O8-C9 -179° | 9.74 |

## NC(=O)[C@H](Cl)CC[N+](=O)[O-]

| conformer | shape | ΔE (kJ/mol) |
| --- | --- | --- |
| 1 | H11-N1-C2-O3 1°; N1-C2-C4-Cl5 -4°; C2-C4-C6-C7 -172°; C4-C6-C7-N8 68°; C6-C7-N8-O9 94° | 0.00 |
| 2 | H11-N1-C2-O3 -9°; N1-C2-C4-Cl5 -59°; C2-C4-C6-C7 -69°; C4-C6-C7-N8 -67°; C6-C7-N8-O9 -91° | 0.23 |
| 3 | H11-N1-C2-O3 1°; N1-C2-C4-Cl5 -7°; C2-C4-C6-C7 61°; C4-C6-C7-N8 179°; C6-C7-N8-O9 -17° | 0.86 |
| 4 | H11-N1-C2-O3 -176°; N1-C2-C4-Cl5 6°; C2-C4-C6-C7 53°; C4-C6-C7-N8 71°; C6-C7-N8-O9 61° | 1.07 |

## CP(C)[C@H]1C[C@H](COC(F)(F)F)CCC[C@]1(N)C(F)(F)S(C)(=O)=O

| conformer | shape | ΔE (kJ/mol) |
| --- | --- | --- |
| 1 | C1-P2-C4-C5 146°; C5-C6-C7-O8 61°; C6-C7-O8-C9 105°; C7-O8-C9-F10 -176°; C15-C16-N17-H43 -177°; hydrogen bond N17-H···O23 2.19 Å | 0.00 |
| 2 | C1-P2-C4-C5 -31°; C5-C6-C7-O8 -177°; C6-C7-O8-C9 -77°; C7-O8-C9-F10 -49°; C15-C16-N17-H43 -52°; hydrogen bond N17-H···O23 2.27 Å | 3.75 |
| 3 | C1-P2-C4-C5 146°; C5-C6-C7-O8 -59°; C6-C7-O8-C9 -179°; C7-O8-C9-F10 -179°; C15-C16-N17-H43 -53°; hydrogen bond N17-H···O23 2.13 Å | 4.50 |
| 4 | C1-P2-C4-C5 158°; C5-C6-C7-O8 177°; C6-C7-O8-C9 179°; C7-O8-C9-F10 180°; C15-C16-N17-H43 -175°; hydrogen bond N17-H···O24 2.23 Å | 7.23 |
| 5 | C1-P2-C4-C5 -36°; C5-C6-C7-O8 59°; C6-C7-O8-C9 69°; C7-O8-C9-F10 42°; C15-C16-N17-H43 -55° | 8.42 |

## CP(C)[C@H]1C[C@H](COC(F)(F)F)CCC[C@@]1(N)C(F)(F)S(C)(=O)=O

| conformer | shape | ΔE (kJ/mol) |
| --- | --- | --- |
| 1 | C1-P2-C4-C5 -37°; C5-C6-C7-O8 63°; C6-C7-O8-C9 171°; C7-O8-C9-F10 176°; C15-C16-N17-H43 -177° | 0.00 |
| 2 | C1-P2-C4-C5 -24°; C5-C6-C7-O8 168°; C6-C7-O8-C9 177°; C7-O8-C9-F10 180°; C15-C16-N17-H43 -180°; hydrogen bond N17-H···O24 2.26 Å | 5.72 |
| 3 | C1-P2-C4-C5 5°; C5-C6-C7-O8 56°; C6-C7-O8-C9 -171°; C7-O8-C9-F10 -58°; C15-C16-N17-H43 175° | 11.43 |
| 4 | C1-P2-C4-C5 -41°; C5-C6-C7-O8 177°; C6-C7-O8-C9 -72°; C7-O8-C9-F10 -44°; C15-C16-N17-H43 -163° | 16.51 |
| 5 | C1-P2-C4-C5 -41°; C5-C6-C7-O8 60°; C6-C7-O8-C9 108°; C7-O8-C9-F10 -176°; C15-C16-N17-H43 -43° | 17.50 |

## CP(C)[C@H]1C[C@@H](COC(F)(F)F)CCC[C@]1(N)C(F)(F)S(C)(=O)=O

| conformer | shape | ΔE (kJ/mol) |
| --- | --- | --- |
| 1 | C1-P2-C4-C5 -33°; C5-C6-C7-O8 -179°; C6-C7-O8-C9 102°; C7-O8-C9-F10 -176°; C15-C16-N17-H43 -169° | 0.00 |
| 2 | C1-P2-C4-C5 -28°; C5-C6-C7-O8 -179°; C6-C7-O8-C9 -170°; C7-O8-C9-F10 -57°; C15-C16-N17-H43 -52°; hydrogen bond N17-H···O24 2.29 Å | 7.86 |
| 3 | C1-P2-C4-C5 63°; C5-C6-C7-O8 -169°; C6-C7-O8-C9 -177°; C7-O8-C9-F10 61°; C15-C16-N17-H43 -54° | 11.95 |
| 4 | C1-P2-C4-C5 139°; C5-C6-C7-O8 -173°; C6-C7-O8-C9 -179°; C7-O8-C9-F10 180°; C15-C16-N17-H43 179°; hydrogen bond N17-H···O23 2.19 Å | 14.81 |
| 5 | C1-P2-C4-C5 173°; C5-C6-C7-O8 64°; C6-C7-O8-C9 -179°; C7-O8-C9-F10 180°; C15-C16-N17-H43 -48°; hydrogen bond N17-H···O23 2.19 Å | 19.76 |

## CP(C)[C@H]1C[C@@H](COC(F)(F)F)CCC[C@@]1(N)C(F)(F)S(C)(=O)=O

| conformer | shape | ΔE (kJ/mol) |
| --- | --- | --- |
| 1 | C1-P2-C4-C5 -41°; C5-C6-C7-O8 -177°; C6-C7-O8-C9 176°; C7-O8-C9-F10 -62°; C15-C16-N17-H43 -176°; hydrogen bond N17-H···O23 2.25 Å | 0.00 |
| 2 | C1-P2-C4-C5 165°; C5-C6-C7-O8 58°; C6-C7-O8-C9 -179°; C7-O8-C9-F10 60°; C15-C16-N17-H43 55°; hydrogen bond N17-H···O23 2.20 Å | 30.42 |